# Calculated enthalpies of homolysis (isolated molecules, 298.15 K, ±0.02 eV)

## COC(CC(F)F)OC

bond: radicals formed | enthalpy of homolysis (eV)
C-F: COC(C[CH]F)OC + fluorine atom, [F] | 5.284
C-H: COC([CH]C(F)F)OC + hydrogen atom, [H] | 4.470
C-H: COC(C[C](F)F)OC + hydrogen atom, [H] | 4.436
C-C: [CH2]C(OC)OC + F[CH]F | 4.199
C-H: CO[C](CC(F)F)OC + hydrogen atom, [H] | 4.184
C-H: [CH2]OC(CC(F)F)OC + hydrogen atom, [H] | 4.180
C-C: CO[CH]OC + [CH2]C(F)F | 3.951
C-O: methoxy radical, C[O] + CO[CH]CC(F)F | 3.831
C-O: methyl radical, [CH3] + COC([O])CC(F)F | 3.606

## N#CC1CC(C=O)CO1

C-C: [C]#N + O=CC1C[CH]OC1 | 4.884
C-H: N#CC1[CH]C(C=O)CO1 + hydrogen atom, [H] | 4.386
C-H: N#CC1CC(C=O)[CH]O1 + hydrogen atom, [H] | 4.100
C-H: N#CC1CC([C]=O)CO1 + hydrogen atom, [H] | 3.907
C-H: N#CC1C[C](C=O)CO1 + hydrogen atom, [H] | 3.858
C-H: N#C[C]1CC(C=O)CO1 + hydrogen atom, [H] | 3.740
C-C: N#CC1C[CH]CO1 + formyl radical, [CH]=O | 3.505